Conformers, calculated (gas phase, atoms numbered as in the SMILES, hydrogens last, machine-learned potential, ±0.004 eV)

COCC(=O)[C@@H](O)[SiH3]:

conformer: shape | relative energy (eV)
- 1: C1-O2-C3-C4 173°; O2-C3-C4-O5 162°; C3-C4-C6-O7 173°; C4-C6-O7-H15 7°; hydrogen bond O7-H···O5 2.02 Å | 0.000
- 2: C1-O2-C3-C4 -79°; O2-C3-C4-O5 154°; C3-C4-C6-O7 174°; C4-C6-O7-H15 7°; hydrogen bond O7-H···O5 2.01 Å | 0.032
- 3: C1-O2-C3-C4 -74°; O2-C3-C4-O5 -4°; C3-C4-C6-O7 170°; C4-C6-O7-H15 5°; hydrogen bond O7-H···O5 1.99 Å | 0.091
- 4: C1-O2-C3-C4 76°; O2-C3-C4-O5 -9°; C3-C4-C6-O7 169°; C4-C6-O7-H15 8°; hydrogen bond O7-H···O5 2.00 Å | 0.097

18
COCC(=O)[C@@H](O)[SiH3] conformer 1, 0.000 eV
C -1.020 -2.471 0.413
O -0.168 -1.348 0.499
C 0.363 -1.006 -0.754
C 1.130 0.291 -0.651
O 1.934 0.606 -1.506
C 0.842 1.209 0.493
O 1.755 2.289 0.506
Si -0.898 1.972 0.358
H -1.378 -2.680 1.416
H -0.481 -3.342 0.031
H -1.871 -2.264 -0.242
H 1.038 -1.776 -1.138
H -0.436 -0.861 -1.494
H 0.905 0.636 1.421
H 2.264 2.202 -0.313
H -1.110 2.813 1.547
H -1.949 0.938 0.279
H -0.920 2.793 -0.866

18
COCC(=O)[C@@H](O)[SiH3] conformer 2, 0.032 eV
C 0.491 0.173 2.438
O 0.713 0.927 1.261
C -0.491 1.228 0.603
C -1.043 0.067 -0.205
O -2.233 -0.034 -0.432
C -0.081 -0.922 -0.787
O -0.776 -1.998 -1.386
Si 0.998 -0.128 -2.141
H -0.004 -0.779 2.221
H -0.124 0.733 3.145
H 1.463 -0.024 2.879
H -1.269 1.559 1.297
H -0.282 2.045 -0.091
H 0.578 -1.286 0.006
H -1.711 -1.744 -1.352
H 0.092 0.385 -3.185
H 1.806 0.977 -1.590
H 1.873 -1.178 -2.684

18
COCC(=O)[C@@H](O)[SiH3] conformer 3, 0.091 eV
C 2.590 -0.241 0.811
O 2.080 1.051 0.536
C 0.690 1.079 0.494
C 0.092 0.445 -0.751
O 0.771 0.025 -1.664
C -1.408 0.354 -0.839
O -1.798 -0.042 -2.141
Si -2.130 -0.955 0.337
H 2.334 -0.946 0.019
H 2.206 -0.609 1.768
H 3.669 -0.146 0.872
H 0.383 2.127 0.504
H 0.246 0.604 1.380
H -1.831 1.336 -0.600
H -0.966 -0.226 -2.604
H -1.922 -0.560 1.747
H -3.569 -1.066 0.059
H -1.438 -2.228 0.071

18
COCC(=O)[C@@H](O)[SiH3] conformer 4, 0.097 eV
C 1.372 -1.484 2.244
O 0.340 -1.782 1.320
C -0.335 -0.651 0.870
C 0.425 0.163 -0.162
O 1.584 -0.051 -0.449
C -0.313 1.283 -0.845
O 0.590 2.092 -1.577
Si -1.592 0.654 -2.106
H 0.969 -0.940 3.104
H 2.165 -0.901 1.779
H 1.771 -2.436 2.580
H -1.276 -0.982 0.428
H -0.591 0.026 1.699
H -0.821 1.883 -0.082
H 1.435 1.621 -1.533
H -0.898 -0.233 -3.054
H -2.673 -0.088 -1.422
H -2.153 1.826 -2.793

COCC(=O)[C@@H](O)c1ccccc1:

- 1: C1-O2-C3-C4 168°; O2-C3-C4-O5 149°; C3-C4-C6-O7 178°; C4-C6-O7-H20 2°; C4-C6-C8-C9 103°; hydrogen bond O7-H···O5 1.98 Å | 0.000
- 2: C1-O2-C3-C4 -73°; O2-C3-C4-O5 143°; C3-C4-C6-O7 173°; C4-C6-O7-H20 7°; C4-C6-C8-C9 89°; hydrogen bond O7-H···O5 1.98 Å | 0.013
- 3: C1-O2-C3-C4 -79°; O2-C3-C4-O5 8°; C3-C4-C6-O7 -178°; C4-C6-O7-H20 -6°; C4-C6-C8-C9 102°; hydrogen bond O7-H···O5 1.97 Å | 0.054
- 4: C1-O2-C3-C4 73°; O2-C3-C4-O5 6°; C3-C4-C6-O7 -178°; C4-C6-O7-H20 -5°; C4-C6-C8-C9 100°; hydrogen bond O7-H···O5 1.97 Å | 0.059